Reaction enthalpies from bond strengths, computed (gas phase, 298.15 K, bond dissociation enthalpies in kcal/mol, ±0.5 kcal/mol):

O=C(O)c1cc(C2CC2)n[nH]1 + ClCl → Cl + O=C(O)c1[nH]nc(C2CC2)c1Cl; broken H-C in O=C(O)c1cc(C2CC2)n[nH]1 121.3, Cl-Cl in ClCl 57.8; formed H-Cl in Cl 103.0, C-Cl in O=C(O)c1[nH]nc(C2CC2)c1Cl 101.1; ΔH 179.1 - 204.1 = -25.0 kcal/mol

C=CCS(=O)(=O)NCBr + BrBr → C=CBr + O=S(=O)(CBr)NCBr; broken C-C in C=CCS(=O)(=O)NCBr 102.8, Br-Br in BrBr 46.0; formed C-Br in C=CBr 79.8, C-Br in O=S(=O)(CBr)NCBr 68.5; ΔH 148.8 - 148.3 = 0.5 kcal/mol

CC(=O)Oc1ccc(N)nn1 + OO → CC(=O)Oc1ccc(O)nn1 + NO; broken C-N in CC(=O)Oc1ccc(N)nn1 106.4, O-O in OO 50.1; formed C-O in CC(=O)Oc1ccc(O)nn1 115.9, N-O in NO 63.6; ΔH 156.5 - 179.5 = -23.0 kcal/mol

CSCCC#N + O → N#CCCO + CS; broken C-S in CSCCC#N 73.2, O-H in O 118.6; formed C-O in N#CCCO 95.6, S-H in CS 86.1; ΔH 191.8 - 181.7 = 10.1 kcal/mol